**Electron affinities of radicals, computed (isolated molecules, 298.15 K, from a machine-learned potential, ±3 kJ/mol)**

{"radical": "[O]c1nc(-c2ccccc2)co1", "anion": "[O-]c1nc(-c2ccccc2)co1", "electron_affinity_kj_per_mol": 256}
{"radical": "[CH2]S(=O)(=O)C(N)C(=O)NCc1ccccc1", "anion": "[CH2-]S(=O)(=O)C(N)C(=O)NCc1ccccc1", "electron_affinity_kj_per_mol": 244}
{"radical": "CS(=O)(=O)[C](N)C(=O)NCc1ccccc1", "anion": "CS(=O)(=O)[C-](N)C(=O)NCc1ccccc1", "electron_affinity_kj_per_mol": 205}
{"radical": "CS(=O)(=O)C(N)C(=O)[N]Cc1ccccc1", "anion": "CS(=O)(=O)C(N)C(=O)[N-]Cc1ccccc1", "electron_affinity_kj_per_mol": 353}
{"radical": "[C]#CC=CCC(C)C", "anion": "[C-]#CC=CCC(C)C", "electron_affinity_kj_per_mol": 294}
{"radical": "COc1cccc(S(=O)(=O)[N]CC(=O)O)c1", "anion": "COc1cccc(S(=O)(=O)[N-]CC(=O)O)c1", "electron_affinity_kj_per_mol": 377}
{"radical": "COc1cccc(S(=O)(=O)N[CH]C(=O)O)c1", "anion": "COc1cccc(S(=O)(=O)N[CH-]C(=O)O)c1", "electron_affinity_kj_per_mol": 227}
{"radical": "COc1cccc(S(=O)(=O)NCC([O])=O)c1", "anion": "COc1cccc(S(=O)(=O)NCC(=O)[O-])c1", "electron_affinity_kj_per_mol": 435}
{"radical": "CSC[N]c1cccc(C2CC2)c1", "anion": "CSC[N-]c1cccc(C2CC2)c1", "electron_affinity_kj_per_mol": 190}
{"radical": "C1CC(C2CC2)=N[N]1", "anion": "C1CC(C2CC2)=N[N-]1", "electron_affinity_kj_per_mol": 96}
{"radical": "[C]#Cc1nc(CC)co1", "anion": "[C-]#Cc1nc(CC)co1", "electron_affinity_kj_per_mol": 341}